Computed tautomeric equilibria (gas phase, 298.15 K, ±1.9 kJ/mol)

tautomer A: tautomer B, ΔH (A to B) (kJ/mol), ΔG (A to B) (kJ/mol), B at equilibrium (%)
N#CCNC(=O)CCN: N#CCNC(O)=CCN, 87, 88, <1
N#CCNC(=O)CCN: N#CCN=C(O)CCN, 42, 44, <1
CSCOC(=O)C(O)F: CSCOC(O)=C(O)F, 139, 137, <1
CSCOC(=O)C(O)F: CSCOC(O)C(=O)F, 19, 18, <1
CSc1cc(-c2ccccc2)n[nH]1: CSc1cc(-c2ccccc2)[nH]n1, 0, 1, 44
C=Cc1ccncc1S: C=CC1C=CN=CC1=S, 132, 132, <1
CC(C)(C)CC(=O)C(O)C1CO1: CC(C)(C)C=C(O)C(O)C1CO1, 49, 51, <1
CC(C)(C)CC(=O)C(O)C1CO1: CC(C)(C)CC(O)=C(O)C1CO1, 26, 27, <1
CC(C)(C)CC(=O)C(O)C1CO1: CC(C)(C)CC(O)C(O)=C1CO1, 106, 103, <1
CC(C)(C)CC(=O)C(O)C1CO1: CC(C)(C)CC(O)C(=O)C1CO1, 17, 19, <1
CSc1oc(Br)cc1C(N)=O: CSc1oc(Br)cc1C(=N)O, 58, 59, <1
C=C(C=CCC#N)c1ccc(N)cc1: CC(C=CCC#N)=C1C=CC(=N)C=C1, 64, 63, <1
CS(=O)(=O)CC(=N)O: CS(=O)(=O)C=C(N)O, 1, 2, 32
CS(=O)(=O)CC(=N)O: CS(=O)(=O)CC(N)=O, -53, -55, >99